Computed reaction enthalpies from bond strengths (isolated molecules, 298.15 K, bond dissociation enthalpies in kcal/mol, ±0.6 kcal/mol):

COC(O)(CCN)c1ccncc1 + S → NS + CCC(O)(OC)c1ccncc1: ΔH 11.6 kcal/mol
  broken: N-C in COC(O)(CCN)c1ccncc1 87.8, S-H in S 90.9
  formed: N-S in NS 66.6, C-H in CCC(O)(OC)c1ccncc1 100.5